## Calculated deprotonation enthalpies (isolated molecules, 298.15 K, from a machine-learned potential, ±2 kJ/mol)

### C=CCC(C(=O)O)c1ccncc1

ion formed                atom  deprotonation enthalpy (kJ/mol)
C=CCC(C(=O)[O-])c1ccncc1  O     1397
C=CC[C-](C(=O)O)c1ccncc1  C     1431

### C=CCC(CC(=C)C)C(=O)O

ion formed               atom  deprotonation enthalpy (kJ/mol)
C=CCC(CC(=C)C)C(=O)[O-]  O     1428
C=CC[C-](CC(=C)C)C(=O)O  C     1510